Calculated bond dissociation enthalpies (gas phase, 298.15 K, from a machine-learned potential, ±0.4 kcal/mol)

ON=CCCl

| bond | radicals formed | bond dissociation enthalpy (kcal/mol) |
| --- | --- | --- |
| N-O | [OH] (hydroxyl radical) + [N]=CCCl | 62.9 |
| C-C | [CH]=NO + [CH2]Cl | 94.0 |
| C-Cl | [CH2]C=NO + [Cl] (chlorine atom) | 68.3 |
| O-H | [O]N=CCCl + [H] (hydrogen atom) | 85.2 |
| C-H | ON=[C]CCl + [H] (hydrogen atom) | 106.7 |
| C-H | ON=C[CH]Cl + [H] (hydrogen atom) | 85.2 |

ON=COC(F)(F)F

| bond | radicals formed | bond dissociation enthalpy (kcal/mol) |
| --- | --- | --- |
| N-O | [OH] (hydroxyl radical) + [N]=COC(F)(F)F | 64.9 |
| C-O | [CH]=NO + [O]C(F)(F)F | 103.8 |
| C-O | [O]C=NO + F[C](F)F | 72.3 |
| C-F | ON=CO[C](F)F + [F] (fluorine atom) | 127.9 |
| O-H | [O]N=COC(F)(F)F + [H] (hydrogen atom) | 88.6 |
| C-H | ON=[C]OC(F)(F)F + [H] (hydrogen atom) | 110.3 |

ON=C[SiH3]

| bond | radicals formed | bond dissociation enthalpy (kcal/mol) |
| --- | --- | --- |
| N-O | [OH] (hydroxyl radical) + [N]=C[SiH3] | 59.1 |
| C-Si | [CH]=NO + [SiH3] | 90.9 |
| O-H | [O]N=C[SiH3] + [H] (hydrogen atom) | 82.0 |
| C-H | ON=[C][SiH3] + [H] (hydrogen atom) | 97.3 |
| Si-H | ON=C[SiH2] + [H] (hydrogen atom) | 90.2 |